Calculated isomers of C7H14O2Si (isolated molecules, 298.15 K, from a machine-learned potential, ±0.5 kcal/mol)

isomer	enthalpy above the lowest of these (kcal/mol)
CC(=O)O[C@H]1CC[C@@H]([SiH3])C1	0.0
C[Si](C)(C)[C@H]1C=CCOO1	58.0